## Bond lengths and angles of C/C=N/C(=O)COC, computed (gas phase, atoms numbered as in the SMILES, hydrogens last)

| bond | length (Å) |
| --- | --- |
| C1-C2 | 1.486 |
| C2=N3 | 1.274 |
| N3-C4 | 1.418 |
| C4=O5 | 1.206 |
| C4-C6 | 1.516 |
| C6-O7 | 1.392 |
| O7-C8 | 1.416 |
| C1-H9 | 1.090 |
| C1-H10 | 1.086 |
| C1-H11 | 1.090 |
| C2-H12 | 1.093 |
| C6-H13 | 1.097 |
| C6-H14 | 1.091 |
| C8-H15 | 1.089 |
| C8-H16 | 1.085 |
| C8-H17 | 1.094 |

| angle | value (degrees) |
| --- | --- |
| C1-C2-N3 | 122.1 |
| C2-N3-C4 | 115.6 |
| N3-C4-O5 | 123.7 |
| N3-C4-C6 | 111.7 |
| O5-C4-C6 | 124.5 |
| C4-C6-O7 | 114.3 |
| C6-O7-C8 | 112.9 |